Tautomers (calculated, isolated molecules, 298.15 K, from a machine-learned potential, ±0.3 kcal/mol)

tautomer A: tautomer B, ΔH (A to B) (kcal/mol), ΔG (A to B) (kcal/mol), B at equilibrium (%)
Fc1c[nH]c(F)n1: Fc1cnc(F)[nH]1, 4.4, 4.3, <1